Electron affinities of radicals, computed (isolated molecules, 298.15 K, machine-learned potential, ±0.02 eV)

| radical | anion | electron affinity (eV) |
| --- | --- | --- |
| N#C[CH]C=CC=C[SiH3] | N#C[CH-]C=CC=C[SiH3] | 2.203 |
| N#C[CH]C=CC=Cc1cccs1 | N#C[CH-]C=CC=Cc1cccs1 | 2.048 |
| N#Cc1ccc(C=CC=CC([NH])=O)cc1 | N#Cc1ccc(C=CC=CC([NH-])=O)cc1 | 3.313 |